Deprotonation enthalpies, calculated (isolated molecules, 298.15 K, ±2 kJ/mol):

CN(C)N1CCC(C(N)=O)CC1

ion formed: atom | deprotonation enthalpy (kJ/mol)
- CN(C)N1CCC(C([NH-])=O)CC1: N | 1492.8
- CN(C)N1CC[C-](C(N)=O)CC1: C | 1558.8

CC(CCCN)P(C)(C)=O

- CC(CCC[NH-])P(C)(C)=O: N | 1605.6

COCCC(O)C(C)(C)C

- COCCC([O-])C(C)(C)C: O | 1549.7

OCc1cnsc1

- [O-]Cc1cnsc1: O | 1523.8

O=C(CC(F)F)OCc1ccco1

- O=C([CH-]C(F)F)OCc1ccco1: C | 1465.4

NCC1CCC(O)CC1

- NCC1CCC([O-])CC1: O | 1555.8
- [NH-]CC1CCC(O)CC1: N | 1644.6

COC(=O)CC(=O)NCC(C)=O

- COC(=O)[CH-]C(=O)NCC(C)=O: C | 1415.6
- COC(=O)CC(=O)[N-]CC(C)=O: N | 1450.3
- COC(=O)CC(=O)N[CH-]C(C)=O: C | 1469.3
- [CH2-]C(=O)CNC(=O)CC(=O)OC: C | 1476.7

CC(C)(C)C1CC1=O

- CC(C)(C)C1[CH-]C1=O: C | 1524.5
- CC(C)(C)[C-]1CC1=O: C | 1532.6